Computed vibrations of C1CC[C@H]2COO[C@@H]2CC1, C8H14O2 (isolated molecules, harmonic)

Vibrational wavenumbers, cm⁻¹: 107, 126, 174, 258, 282, 324, 358, 359, 446, 483, 518, 647, 708, 760, 804, 841, 845, 870, 904, 954, 966, 995, 1034, 1040, 1061, 1080, 1089, 1120, 1146, 1172, 1211, 1228, 1238, 1256, 1290, 1300, 1316, 1341, 1353, 1356, 1378, 1386, 1392, 1398, 1407, 1423, 1489, 1494, 1499, 1505, 1510, 1512, 3004, 3023, 3026, 3027, 3034, 3037, 3042, 3057, 3067, 3075, 3076, 3085, 3091, 3110
Zero-point energy: 565 kJ/mol
Entropy at 298.15 K (vibrations below 60 cm^-1 counted as 60): 380.1 J/(mol K)
Rotational constants (GHz): 2.291, 1.124, 0.831